Tautomeric equilibria (calculated, gas phase, 298.15 K, ±1.9 to 4 kJ/mol)

tautomer A	tautomer B	ΔH (A to B) (kJ/mol)	ΔG (A to B) (kJ/mol)	B at equilibrium (%)
CC(C)c1cnc(Br)cn1	CC(C)=C1C=NC(Br)=CN1	97.2	93.1	<1
CC(C)(C)N1CCC(CN)CC1=O	CC(C)(C)N1CCC(CN)C=C1O	102.2	102.6	<1
Nc1ccc2ccc(Br)cc2n1	N=c1ccc2ccc(Br)cc2[nH]1	39.6	39.4	<1
CC(=O)NC1(CCc2ccccc2)CCCC(O)c2oncc2C1	CC(O)=NC1(CCc2ccccc2)CCCC(O)c2oncc2C1	75.4	74.9	<1
CC(=O)NC1(CCc2ccccc2)CCCC(O)c2oncc2C1	C=C(O)NC1(CCc2ccccc2)CCCC(O)c2oncc2C1	112.8	115.3	<1
CC(=O)COC(=O)CN(C)C	C=C(O)COC(O)=CN(C)C	136.7	140.7	<1
CC(=O)COC(=O)CN(C)C	CC(O)=COC(O)=CN(C)C	123.3	125.4	<1
CC(=O)COC(=O)CN(C)C	CC(=O)COC(O)=CN(C)C	89.2	90.6	<1
CC(=O)COC(=O)CN(C)C	CC(O)=COC(=O)CN(C)C	38.4	39.1	<1
O=C(O)CCCc1ccc([N+](=O)[O-])cc1	O=[N+]([O-])c1ccc(CCC=C(O)O)cc1	103.2	103.6	<1